Conformers of CC(=O)O[C@@H](CC(=O)O)CP(C)C, calculated (isolated molecules, atoms numbered as in the SMILES, hydrogens last, ±0.4 kJ/mol)

| conformer | shape | energy above the lowest (kJ/mol) |
| --- | --- | --- |
| 1 | C1-C2-O4-C5 -177°; C2-O4-C5-C6 154°; O4-C5-C6-C7 -68°; C5-C6-C7-O8 -19°; C6-C7-O9-H20 178° | 0.00 |
| 2 | C1-C2-O4-C5 -175°; C2-O4-C5-C6 155°; O4-C5-C6-C7 -66°; C5-C6-C7-O8 -17°; C6-C7-O9-H20 178° | 3.37 |
| 3 | C1-C2-O4-C5 177°; C2-O4-C5-C6 83°; O4-C5-C6-C7 -171°; C5-C6-C7-O8 5°; C6-C7-O9-H20 -178° | 3.95 |
| 4 | C1-C2-O4-C5 179°; C2-O4-C5-C6 157°; O4-C5-C6-C7 -170°; C5-C6-C7-O8 3°; C6-C7-O9-H20 -179° | 4.10 |
| 5 | C1-C2-O4-C5 -176°; C2-O4-C5-C6 77°; O4-C5-C6-C7 51°; C5-C6-C7-O8 76°; C6-C7-O9-H20 179° | 5.71 |